Calculated bonds broken and formed (gas phase, 298.15 K, bond dissociation enthalpies in kcal/mol, machine-learned potential, ±0.5 kcal/mol):

O=CCCCC(F)F + hydrogen peroxide, OO -> O=CCCC(O)C(F)F + water, O: ΔH -64.2 kcal/mol
  broken: C-H in O=CCCCC(F)F 101.1, O-O in hydrogen peroxide, OO 50.1
  formed: C-O in O=CCCC(O)C(F)F 96.8, H-O in water, O 118.6